Calculated positions (pm) and forces (nN, ±0.014), distorted molecules. Atoms in the order of the SMILES, hydrogens last

**C#CC/C=N\CB(O)O**

Energy above the relaxed shape: 1479 zJ

atom  x (pm)  y (pm)  z (pm)  Fx (nN)  Fy (nN)  Fz (nN)
C1    -359.9  -64.1   248.9   21.080   5.987    -9.464
C2    -224.9  -47.9   188.1   -48.391  -15.203  24.929
C3    -129.6  -15.1   133.5   35.327   12.611   -13.914
C4    -98.9   -55.8   -5.7    -2.757   -3.167   -14.360
N5    -11.4   -43.4   -113.0  0.678    2.940    13.114
C6    119.9   33.0    -30.6   0.267    -10.780  -4.790
B7    215.9   45.3    -153.5  8.108    5.815    18.293
O8    202.0   21.1    -269.5  -8.015   -7.545   -15.322
O9    343.2   98.9    -118.2  -2.269   -0.239   0.983
H10   -435.9  -121.8  277.2   -4.120   -3.496   1.799
H11   -22.0   -44.3   187.9   -3.235   1.133    -0.934
H12   -133.4  97.9    143.7   1.479    -0.586   -0.950
H13   -184.9  -105.9  -68.0   0.874    0.885    3.684
H14   91.9    117.6   7.3     -3.165   8.321    2.651
H15   147.8   -26.9   63.2    -0.078   0.446    -2.861
H16   117.0   -38.6   -266.1  2.577    2.462    -1.634
H17   382.6   116.6   -201.8  1.643    0.414    -1.221

**C#CCC(=O)O[C@@H](C)CC(=O)OC**

Energy above the relaxed shape: 59 zJ

atom  x (pm)  y (pm)  z (pm)  Fx (nN)  Fy (nN)  Fz (nN)
C1    -209.2  -291.3  130.5   -0.019   0.090    0.001
C2    -237.2  -174.4  123.0   0.040    -0.113   0.019
C3    -274.2  -33.7   115.0   -0.032   0.041    -0.024
C4    -159.9  65.5    124.8   0.024    -0.046   0.017
O5    -175.6  179.6   159.8   -0.001   0.003    -0.009
O6    -43.5   12.8    86.2    -0.068   0.059    0.031
C7    68.2    104.5   79.6    -0.110   -0.116   -0.008
C8    130.0   119.9   216.8   -0.005   -0.007   -0.065
C9    163.1   43.0    -20.6   -7.970   -5.541   0.701
C10   101.5   34.2    -157.9  -0.218   -0.094   0.009
O11   12.8    104.5   -198.7  0.065    -0.016   0.002
O12   160.2   -61.6   -231.1  0.021    0.012    0.007
C13   109.1   -74.1   -364.3  0.026    0.002    -0.055
H14   -183.8  -394.1  137.1   -0.001   -0.001   -0.003
H15   -345.5  -7.7    192.9   0.005    -0.001   -0.004
H16   -323.0  -13.7   19.4    0.004    -0.003   0.005
H17   30.7    199.8   42.7    0.007    -0.019   0.014
H18   58.0    163.5   285.6   -0.003   0.005    0.026
H19   216.6   185.8   211.4   0.011    0.010    0.002
H20   162.0   23.1    255.0   0.006    -0.003   0.004
H21   242.0   97.3    -27.5   8.405    5.801    -0.702
H22   194.5   -56.2   11.5    -0.158   -0.068   0.005
H23   3.7     -100.5  -361.7  0.005    0.007    0.003
H24   167.4   -153.0  -410.4  -0.025   0.017    0.008
H25   121.1   19.4    -418.4  -0.006   -0.022   0.018

**CC(=O)O/C=C/C=N/c1ccc(N)cc1**

Energy above the relaxed shape: 62 zJ

atom  x (pm)  y (pm)  z (pm)  Fx (nN)  Fy (nN)  Fz (nN)
C1    123.6   279.8   -565.8  -0.044   0.007    -0.017
C2    36.6    211.9   -464.9  0.062    0.030    -0.020
O3    -79.5   185.1   -477.3  -0.045   -0.011   0.005
O4    109.0   183.5   -352.3  -0.003   -0.013   0.005
C5    42.1    122.4   -249.4  -0.017   0.009    0.005
C6    107.8   88.3    -138.3  0.064    0.003    -0.002
C7    38.1    24.1    -28.9   0.006    0.003    0.001
N8    100.0   -9.9    77.9    -0.060   -0.029   -0.095
C9    27.4    -76.0   179.1   0.307    0.247    -0.570
C10   -74.9   -167.6  153.9   -0.012   -0.007   -0.066
C11   -141.6  -229.9  258.5   -0.488   -0.447   -0.264
C12   -108.2  -201.9  391.0   -2.548   -2.108   -2.074
N13   -171.5  -268.6  496.3   0.359    0.250    0.103
C14   -7.2    -114.2  405.8   2.623    1.943    10.318
C15   63.5    -51.4   311.6   0.972    0.979    -3.801
H16   159.8   373.9   -524.9  0.005    0.001    0.010
H17   210.1   217.7   -587.5  0.019    -0.015   -0.002
H18   66.3    297.9   -656.0  0.013    -0.002   0.012
H19   -63.3   105.6   -266.1  0.001    0.000    -0.004
H20   213.8   107.3   -127.6  -0.048   -0.007   0.001
H21   -69.4   7.5     -41.5   0.010    0.003    0.007
H22   -100.7  -193.2  52.0    0.005    0.006    0.012
H23   -219.4  -302.2  237.2   -0.014   -0.014   -0.104
H24   -264.6  -300.1  474.7   0.017    0.049    -0.063
H25   -169.8  -218.3  583.4   0.038    0.030    0.041
H26   24.5    -91.0   518.4   -1.095   -0.788   -3.722
H27   144.6   17.3    331.0   -0.128   -0.123   0.279

**CC(C)C[C@@H](N)CCl**

Energy above the relaxed shape: 1042 zJ

atom  x (pm)  y (pm)  z (pm)  Fx (nN)  Fy (nN)  Fz (nN)
C1    -175.4  112.9   34.3    1.380    -14.680  3.271
C2    -40.7   89.3    -36.2   -4.629   21.368   -0.137
C3    -58.9   164.4   -181.7  3.475    0.687    3.472
C4    1.4     -26.2   -74.0   11.937   -23.806  -4.420
C5    53.6    -134.0  41.6    -13.034  12.800   11.237
N6    96.7    -255.1  25.4    6.349    -5.971   -7.580
C7    120.5   -50.8   157.2   5.200    -4.612   2.269
Cl8   294.1   -14.5   84.9    -1.043   -0.095   1.150
H9    -200.1  205.9   56.0    -1.471   6.537    1.461
H10   -164.8  39.5    138.7   -0.573   4.099    -3.384
H11   -262.8  49.4    -6.1    2.089    2.189    -0.326
H12   39.7    169.6   9.1     -2.609   -3.987   -0.872
H13   44.3    194.6   -216.0  -1.749   -2.511   -1.310
H14   -141.9  127.1   -235.6  0.209    -2.046   -2.142
H15   -91.4   261.0   -166.3  -1.755   3.872    1.772
H16   -52.2   -100.6  -140.5  -1.062   2.289    1.195
H17   102.0   -43.6   -127.4  -1.664   3.271    -0.189
H18   -60.2   -128.1  98.9    3.551    -1.713   -1.473
H19   180.5   -234.6  -40.9   -1.857   -2.882   2.485
H20   117.9   -320.7  100.4   -0.095   1.476    -0.323
H21   141.8   -105.4  269.7   -0.754   1.077    -5.548
H22   92.2    42.6    193.6   -1.897   2.636    -0.608